Heats of reaction, calculated (isolated molecules, 298.15 K, ±0.6 to 1.3 kcal/mol):

| reaction | reaction enthalpy (kcal/mol) | Gibbs energy of reaction (kcal/mol) |
| --- | --- | --- |
| CC(C)(C)c1cc(O)co1 + methane, C = isobutane, CC(C)C + Cc1cc(O)co1 | 4.6 | 2.4 |
| CC(C)(C)c1cc(O)co1 + chlorine, ClCl = CC(C)(C)c1occ(O)c1Cl + hydrogen chloride, Cl | -26.2 | -25.4 |
| CC(C)(C)c1cc(O)co1 + nitric acid, O[N+](=O)[O-] = CC(C)(C)c1occ(O)c1[N+](=O)[O-] + water, O | -29.3 | -26.7 |
| CC(C)(C)c1cc(O)co1 + chlorine, ClCl = CC(C)(C)c1cc(O)c(Cl)o1 + hydrogen chloride, Cl | -27.8 | -27.3 |
| CC(C)(C)c1cc(O)co1 + methane, C = ethane, CC + CC(C)c1cc(O)co1 | 5.4 | 3.9 |
| CC(C)(C)c1cc(O)co1 + chlorine, ClCl = CC(C)(CCl)c1cc(O)co1 + hydrogen chloride, Cl | -28.3 | -27.7 |
| CC(C)(C)c1cc(O)co1 + nitric acid, O[N+](=O)[O-] = CC(C)(C)c1cc(O)c([N+](=O)[O-])o1 + water, O | -34.5 | -32.3 |
| CC(C)(C)c1cc(S(N)(=O)=O)ccn1 + chlorine, ClCl = CC(C)(C)c1cc(S(N)(=O)=O)c(Cl)cn1 + hydrogen chloride, Cl | -26.4 | -25.9 |
| CC(C)(C)c1cc(S(N)(=O)=O)ccn1 + chlorine, ClCl = CC(C)(C)c1cc(S(N)(=O)=O)cc(Cl)n1 + hydrogen chloride, Cl | -30.6 | -30.3 |
| CC(C)(C)c1cc(S(N)(=O)=O)ccn1 + chlorine, ClCl = CC(C)(CCl)c1cc(S(N)(=O)=O)ccn1 + hydrogen chloride, Cl | -29.5 | -28.9 |
| CC(C)(C)c1cc(S(N)(=O)=O)ccn1 + nitric acid, O[N+](=O)[O-] = CC(C)(C)c1cc(S(N)(=O)=O)c([N+](=O)[O-])cn1 + water, O | -23.9 | -22.1 |
| CC(C)(C)c1cc(S(N)(=O)=O)ccn1 + nitric acid, O[N+](=O)[O-] = CC(C)(C)c1cc(S(N)(=O)=O)cc([N+](=O)[O-])n1 + water, O | -28.1 | -26.9 |
| CC(C)(C)c1cc(S)c(S)nc1C(=O)Nc1nnc(OCCl)o1 + water, O = CC(C)(C)c1cc(S)c(S)nc1C(=O)Nc1nnc(OCO)o1 + hydrogen chloride, Cl | -3.2 | -2.4 |
| CC(C)(C)c1cc(S)c(S)nc1C(=O)Nc1nnc(OCCl)o1 + nitric acid, O[N+](=O)[O-] = CC(C)(C)c1c(C(=O)Nc2nnc(OCCl)o2)nc(S)c(S)c1[N+](=O)[O-] + water, O | -16.3 | -14.3 |
| CC(C)(C)c1cc(S)c(S)nc1C(=O)Nc1nnc(OCCl)o1 + chlorine, ClCl = CC(C)(CCl)c1cc(S)c(S)nc1C(=O)Nc1nnc(OCCl)o1 + hydrogen chloride, Cl | -29.0 | -27.7 |
| CC(C)(C)c1cc(S)c(S)nc1C(=O)Nc1nnc(OCCl)o1 + chlorine, ClCl = CC(C)(C)c1cc(S)c(S)nc1C(=O)Nc1nnc(OC(Cl)Cl)o1 + hydrogen chloride, Cl | -24.4 | -23.4 |
| CC(C)(C)c1cc(S)c(S)nc1C(=O)Nc1nnc(OCCl)o1 + methane, C = isobutane, CC(C)C + Cc1cc(S)c(S)nc1C(=O)Nc1nnc(OCCl)o1 | -1.5 | -4.4 |
| CC(C)(C)c1cc(S)c(S)nc1C(=O)Nc1nnc(OCCl)o1 + chlorine, ClCl = CC(C)(C)c1c(C(=O)Nc2nnc(OCCl)o2)nc(S)c(S)c1Cl + hydrogen chloride, Cl | -19.9 | -19.0 |
| CC(C)(C)c1cc(S)c(S)nc1C(=O)Nc1nnc(OCCl)o1 + water, O = CC(C)(C)c1cc(S)c(S)nc1C(=O)O + Nc1nnc(OCCl)o1 | -0.4 | -2.8 |
| CC(C)(C)c1cc[nH]c1 + nitric acid, O[N+](=O)[O-] = CC(C)(C)c1c[nH]c([N+](=O)[O-])c1 + water, O | -31.9 | -30.3 |
| CC(C)(C)c1cc[nH]c1 + nitric acid, O[N+](=O)[O-] = CC(C)(C)c1c[nH]cc1[N+](=O)[O-] + water, O | -28.9 | -26.7 |
| CC(C)(C)c1cc[nH]c1 + chlorine, ClCl = CC(C)(CCl)c1cc[nH]c1 + hydrogen chloride, Cl | -29.4 | -28.8 |
| CC(C)(C)c1cc[nH]c1 + methane, C = isobutane, CC(C)C + Cc1cc[nH]c1 | 4.6 | 2.3 |
| CC(C)(C)c1cc[nH]c1 + chlorine, ClCl = CC(C)(C)c1c[nH]cc1Cl + hydrogen chloride, Cl | -27.3 | -26.5 |
| CC(C)(C)c1cc[nH]c1 + chlorine, ClCl = CC(C)(C)c1cc[nH]c1Cl + hydrogen chloride, Cl | -26.7 | -26.0 |
| CC(C)(C)c1cc[nH]c1[Si](C)(C)CN + chlorine, ClCl = CC(C)(CCl)c1cc[nH]c1[Si](C)(C)CN + hydrogen chloride, Cl | -27.3 | -26.8 |
| CC(C)(C)c1cc[nH]c1[Si](C)(C)CN + nitric acid, O[N+](=O)[O-] = CC(C)(C)c1cc([N+](=O)[O-])[nH]c1[Si](C)(C)CN + water, O | -31.4 | -30.0 |
| CC(C)(C)c1cc[nH]c1[Si](C)(C)CN + nitric acid, O[N+](=O)[O-] = CC(C)(C)c1c([N+](=O)[O-])c[nH]c1[Si](C)(C)CN + water, O | -27.5 | -26.1 |
| CC(C)(C)c1cc[nH]c1[Si](C)(C)CN + chlorine, ClCl = CC(C)(C)c1c(Cl)c[nH]c1[Si](C)(C)CN + hydrogen chloride, Cl | -26.1 | -25.4 |
| CC(C)(C)c1cc[nH]c1[Si](C)(C)CN + methane, C = ethane, CC + CC(C)c1cc[nH]c1[Si](C)(C)CN | 2.5 | 0.1 |
| CC(C)(C)c1cc[nH]c1[Si](C)(C)CN + chlorine, ClCl = CC(C)(C)c1cc(Cl)[nH]c1[Si](C)(C)CN + hydrogen chloride, Cl | -25.0 | -25.0 |
| CC(C)(C)c1cc[nH]c1[Si](C)(C)CN + chlorine, ClCl = CC(C)(C)c1cc[nH]c1[Si](C)(CN)CCl + hydrogen chloride, Cl | -25.5 | -25.0 |
| CC(C)(C)c1ccc(C(=O)O)c(N=CC2Cc3nnsc3C2)c1 + nitric acid, O[N+](=O)[O-] = CC(C)(C)c1cc(N=CC2Cc3nnsc3C2)c(C(=O)O)cc1[N+](=O)[O-] + water, O | -21.8 | -20.0 |
| CC(C)(C)c1ccc(C(=O)O)c(N=CC2Cc3nnsc3C2)c1 = CC(C)(C)c1cccc(N=CC2Cc3nnsc3C2)c1 + carbon dioxide, O=C=O | -4.9 | -16.1 |
| CC(C)(C)c1ccc(C(=O)O)c(N=CC2Cc3nnsc3C2)c1 + chlorine, ClCl = CC(C)(C)c1ccc(C(=O)O)c(N=CC2(Cl)Cc3nnsc3C2)c1 + hydrogen chloride, Cl | -29.1 | -28.8 |
| CC(C)(C)c1ccc(C(=O)O)c(N=CC2Cc3nnsc3C2)c1 + methanol, CO = COC(=O)c1ccc(C(C)(C)C)cc1N=CC1Cc2nnsc2C1 + water, O | -3.8 | -3.2 |
| CC(C)(C)c1ccc(C(=O)O)c(N=CC2Cc3nnsc3C2)c1 + methylamine, CN = CNC(=O)c1ccc(C(C)(C)C)cc1N=CC1Cc2nnsc2C1 + water, O | -8.1 | -7.3 |
| CC(C)(C)c1ccc(C(=O)O)c(N=CC2Cc3nnsc3C2)c1 + chlorine, ClCl = CC(C)(C)c1cc(Cl)c(C(=O)O)c(N=CC2Cc3nnsc3C2)c1 + hydrogen chloride, Cl | -26.8 | -26.1 |
| CC(C)(C)c1ccc(C(=O)O)c(N=CC2Cc3nnsc3C2)c1 + chlorine, ClCl = CC(C)(C)c1cc(N=CC2Cc3nnsc3C2)c(C(=O)O)cc1Cl + hydrogen chloride, Cl | -24.9 | -24.0 |
| CC(C)(C)c1ccc(C(=O)O)c(N=CC2Cc3nnsc3C2)c1 + nitric acid, O[N+](=O)[O-] = CC(C)(C)c1ccc(C(=O)O)c(N=CC2Cc3nnsc3C2)c1[N+](=O)[O-] + water, O | -20.8 | -19.5 |
| CC(C)(C)c1ccc(CC(=O)c2cnc[nH]2)cc1 + chlorine, ClCl = CC(C)(C)c1ccc(C(Cl)C(=O)c2cnc[nH]2)cc1 + hydrogen chloride, Cl | -25.7 | -25.0 |
| CC(C)(C)c1ccc(CC(=O)c2cnc[nH]2)cc1 + nitric acid, O[N+](=O)[O-] = CC(C)(C)c1ccc(CC(=O)c2cnc[nH]2)cc1[N+](=O)[O-] + water, O | -23.5 | -21.7 |
| CC(C)(C)c1ccc(CC(=O)c2cnc[nH]2)cc1 + methane, C = CC(C)(C)c1ccc(CC=O)cc1 + Cc1cnc[nH]1 | 14.2 | 10.5 |
| CC(C)(C)c1ccc(CC(=O)c2cnc[nH]2)cc1 + methanol, CO = COC(O)(Cc1ccc(C(C)(C)C)cc1)c1cnc[nH]1 | -5.9 | 7.3 |
| CC(C)(C)c1ccc(CC(=O)c2cnc[nH]2)cc1 + nitric acid, O[N+](=O)[O-] = CC(C)(C)c1ccc(CC(=O)c2[nH]cnc2[N+](=O)[O-])cc1 + water, O | -24.6 | -22.4 |
| CC(C)(C)c1ccc(CC(=O)c2cnc[nH]2)cc1 + chlorine, ClCl = CC(C)(C)c1ccc(CC(=O)c2[nH]cnc2Cl)cc1 + hydrogen chloride, Cl | -27.4 | -26.2 |
| CC(C)(C)c1ccc(CC(=O)c2cnc[nH]2)cc1 + methylamine, CN = CN=C(Cc1ccc(C(C)(C)C)cc1)c1cnc[nH]1 + water, O | -1.3 | -0.1 |
| CC(C)(C)c1ccc(CC(=O)c2cnc[nH]2)cc1 + hydroxylamine, NO = CC(C)(C)c1ccc(CC(=NO)c2cnc[nH]2)cc1 + water, O | -10.6 | -8.7 |
| CC(C)(C)c1ccc(O)c2oc(CC(=O)c3cccnc3)nc12 + hydrogen cyanide, C#N = CC(C)(C)c1ccc(O)c2oc(CC(O)(C#N)c3cccnc3)nc12 | -11.0 | 0.6 |
| CC(C)(C)c1ccc(O)c2oc(CC(=O)c3cccnc3)nc12 + hydroxylamine, NO = CC(C)(C)c1ccc(O)c2oc(CC(=NO)c3cccnc3)nc12 + water, O | -9.8 | -8.2 |
| CC(C)(C)c1ccc(O)c2oc(CC(=O)c3cccnc3)nc12 + chlorine, ClCl = CC(C)(C)c1cc(Cl)c(O)c2oc(CC(=O)c3cccnc3)nc12 + hydrogen chloride, Cl | -29.3 | -28.5 |
| CC(C)(C)c1ccc(O)c2oc(CC(=O)c3cccnc3)nc12 + chlorine, ClCl = CC(C)(C)c1ccc(O)c2oc(CC(=O)c3cnccc3Cl)nc12 + hydrogen chloride, Cl | -25.9 | -24.8 |
| CC(C)(C)c1ccc(O)c2oc(CC(=O)c3cccnc3)nc12 + methane, C = ethane, CC + CC(C)c1ccc(O)c2oc(CC(=O)c3cccnc3)nc12 | 4.2 | 2.4 |
| CC(C)(C)c1ccc(O)c2oc(CC(=O)c3cccnc3)nc12 + water, O = CC(C)(C)c1ccc(O)c2oc(CC(O)(O)c3cccnc3)nc12 | -7.4 | 4.4 |
| CC(C)(C)c1ccc(O)c2oc(CC(=O)c3cccnc3)nc12 + nitric acid, O[N+](=O)[O-] = CC(C)(C)c1ccc(O)c2oc(CC(=O)c3ccc([N+](=O)[O-])nc3)nc12 + water, O | -27.2 | -25.5 |
| CC(C)(C)c1ccc(O)c2oc(CC(=O)c3cccnc3)nc12 + nitric acid, O[N+](=O)[O-] = CC(C)(C)c1ccc(O)c2oc(CC(=O)c3cncc([N+](=O)[O-])c3)nc12 + water, O | -26.2 | -24.4 |
| CC(C)(C)c1ccc2c(B(O)O)cccc2c1 + chlorine, ClCl = CC(C)(CCl)c1ccc2c(B(O)O)cccc2c1 + hydrogen chloride, Cl | -26.0 | -25.1 |
| CC(C)(C)c1ccc2c(B(O)O)cccc2c1 + nitric acid, O[N+](=O)[O-] = CC(C)(C)c1ccc2c(B(O)O)c([N+](=O)[O-])ccc2c1 + water, O | -31.6 | -29.9 |
| CC(C)(C)c1ccc2c(B(O)O)cccc2c1 + nitric acid, O[N+](=O)[O-] = CC(C)(C)c1cc([N+](=O)[O-])c2c(B(O)O)cccc2c1 + water, O | -27.3 | -25.2 |
| CC(C)(C)c1ccc2c(B(O)O)cccc2c1 + chlorine, ClCl = CC(C)(C)c1ccc2c(B(O)O)c(Cl)ccc2c1 + hydrogen chloride, Cl | -29.5 | -28.9 |
| CC(C)(C)c1ccc2c(B(O)O)cccc2c1 + methane, C = isobutane, CC(C)C + Cc1ccc2c(B(O)O)cccc2c1 | 3.3 | 0.5 |
| CC(C)(C)c1ccc2c(B(O)O)cccc2c1 + chlorine, ClCl = CC(C)(C)c1ccc2c(B(O)O)cccc2c1Cl + hydrogen chloride, Cl | -21.7 | -20.9 |
| CC(C)(C)c1cccc(N=Cc2ccc3n[nH]nc3c2)c1 + chlorine, ClCl = CC(C)(C)c1cc(Cl)cc(N=Cc2ccc3n[nH]nc3c2)c1 + hydrogen chloride, Cl | -29.8 | -29.2 |
| CC(C)(C)c1cccc(N=Cc2ccc3n[nH]nc3c2)c1 + hydrogen, [H][H] = CC(C)(C)c1cccc(NCc2ccc3n[nH]nc3c2)c1 | -18.4 | -9.8 |
| CC(C)(C)c1cccc(N=Cc2ccc3n[nH]nc3c2)c1 + chlorine, ClCl = CC(C)(CCl)c1cccc(N=Cc2ccc3n[nH]nc3c2)c1 + hydrogen chloride, Cl | -28.5 | -27.7 |
| CC(C)(C)c1cccc(N=Cc2ccc3n[nH]nc3c2)c1 + chlorine, ClCl = CC(C)(C)c1cccc(N=Cc2cc3n[nH]nc3cc2Cl)c1 + hydrogen chloride, Cl | -26.1 | -25.4 |
| CC(C)(C)c1cccc(N=Cc2ccc3n[nH]nc3c2)c1 + nitric acid, O[N+](=O)[O-] = CC(C)(C)c1cccc(N=Cc2ccc3n[nH]nc3c2[N+](=O)[O-])c1 + water, O | -22.1 | -20.5 |
| CC(C)(C)c1cccc(N=Cc2ccc3n[nH]nc3c2)c1 + nitric acid, O[N+](=O)[O-] = CC(C)(C)c1cccc(N=Cc2cc([N+](=O)[O-])c3n[nH]nc3c2)c1 + water, O | -24.9 | -23.2 |
| CC(C)(C)c1cccc(N=Cc2ccc3n[nH]nc3c2)c1 + methane, C = ethane, CC + CC(C)c1cccc(N=Cc2ccc3n[nH]nc3c2)c1 | 3.8 | 2.1 |
| CC(C)(C)c1cccc(N=Cc2nnno2)c1 + nitric acid, O[N+](=O)[O-] = CC(C)(C)c1ccc([N+](=O)[O-])c(N=Cc2nnno2)c1 + water, O | -25.3 | -23.8 |
| CC(C)(C)c1cccc(N=Cc2nnno2)c1 + chlorine, ClCl = CC(C)(C)c1cc(N=Cc2nnno2)ccc1Cl + hydrogen chloride, Cl | -25.5 | -24.6 |
| CC(C)(C)c1cccc(N=Cc2nnno2)c1 + hydrogen, [H][H] = CC(C)(C)c1cccc(NCc2nnno2)c1 | -24.8 | -15.7 |
| CC(C)(C)c1cccc(N=Cc2nnno2)c1 + methane, C = ethane, CC + CC(C)c1cccc(N=Cc2nnno2)c1 | 3.9 | 2.1 |
| CC(C)(C)c1cccc(N=Cc2nnno2)c1 + nitric acid, O[N+](=O)[O-] = CC(C)(C)c1cc(N=Cc2nnno2)ccc1[N+](=O)[O-] + water, O | -22.5 | -20.9 |
| CC(C)(C)c1cccc(N=Cc2nnno2)c1 + chlorine, ClCl = CC(C)(CCl)c1cccc(N=Cc2nnno2)c1 + hydrogen chloride, Cl | -28.3 | -27.5 |
| CC(C)(C)c1cccc(N=Cc2nnno2)c1 + chlorine, ClCl = CC(C)(C)c1cccc(N=Cc2nnno2)c1Cl + hydrogen chloride, Cl | -23.2 | -22.2 |
| CC(C)(C)c1cccc([Si](C)(C)C)c1Nc1c[nH]cn1 + nitric acid, O[N+](=O)[O-] = CC(C)(C)c1ccc([N+](=O)[O-])c([Si](C)(C)C)c1Nc1c[nH]cn1 + water, O | -28.2 | -26.8 |
| CC(C)(C)c1cccc([Si](C)(C)C)c1Nc1c[nH]cn1 + chlorine, ClCl = CC(C)(C)c1cccc([Si](C)(C)C)c1Nc1c[nH]c(Cl)n1 + hydrogen chloride, Cl | -27.4 | -26.8 |
| CC(C)(C)c1cccc([Si](C)(C)C)c1Nc1c[nH]cn1 + methane, C = isobutane, CC(C)C + Cc1cccc([Si](C)(C)C)c1Nc1c[nH]cn1 | -1.5 | -5.1 |
| CC(C)(C)c1cccc([Si](C)(C)C)c1Nc1c[nH]cn1 + methane, C = ethane, CC + CC(C)c1cccc([Si](C)(C)C)c1Nc1c[nH]cn1 | -0.2 | -2.8 |
| CC(C)(C)c1cccc([Si](C)(C)C)c1Nc1c[nH]cn1 + chlorine, ClCl = CC(C)(C)c1cc(Cl)cc([Si](C)(C)C)c1Nc1c[nH]cn1 + hydrogen chloride, Cl | -30.3 | -29.7 |
| CC(C)(C)c1cccc([Si](C)(C)C)c1Nc1c[nH]cn1 + nitric acid, O[N+](=O)[O-] = CC(C)(C)c1cccc([Si](C)(C)C)c1Nc1c[nH]c([N+](=O)[O-])n1 + water, O | -27.7 | -25.9 |
| CC(C)(C)c1cccc([Si](C)(C)C)c1Nc1c[nH]cn1 + chlorine, ClCl = CC(C)(C)c1cccc([Si](C)(C)CCl)c1Nc1c[nH]cn1 + hydrogen chloride, Cl | -26.5 | -25.7 |
| CC(C)(C)c1cccc([Si](C)(C)C)c1Nc1c[nH]cn1 + chlorine, ClCl = CC(C)(CCl)c1cccc([Si](C)(C)C)c1Nc1c[nH]cn1 + hydrogen chloride, Cl | -28.9 | -28.2 |